Computed heats of reaction (isolated molecules, 298.15 K, from a machine-learned potential, ±0.04 eV)

reaction	reaction enthalpy (eV)	ΔG (eV)	log10 K
CS(=O)(=O)C(O)N1CCC1N = CS(=O)(=O)C(=O)N1CCC1N + hydrogen ([H][H])	0.286	-0.126	2.1
CS(=O)(=O)C(O)N1CCC1N + chlorine (ClCl) = CS(=O)(=O)C(O)N1CC(Cl)C1N + hydrogen chloride (Cl)	-1.261	-1.229	20.8
CS(=O)(=O)C(O)N1CCC1N + chlorine (ClCl) = CS(=O)(=O)C(O)N1C(N)CC1Cl + hydrogen chloride (Cl)	-1.428	-1.393	23.6
CS(=O)(=O)C(c1ncn[nH]1)C(O)C(=O)Nc1cnccn1 = CS(=O)(=O)C(C(=O)C(=O)Nc1cnccn1)c1ncn[nH]1 + hydrogen ([H][H])	1.102	0.692	-11.7
CS(=O)(=O)C(c1ncn[nH]1)C(O)C(=O)Nc1cnccn1 + chlorine (ClCl) = O=C(Nc1cnccn1)C(O)C(c1ncn[nH]1)S(=O)(=O)CCl + hydrogen chloride (Cl)	-0.873	-0.806	13.6
CS(=O)(=O)C(c1ncn[nH]1)C(O)C(=O)Nc1cnccn1 + chlorine (ClCl) = CS(=O)(=O)C(c1ncn[nH]1)C(O)C(=O)Nc1cnc(Cl)cn1 + hydrogen chloride (Cl)	-1.274	-1.241	21.0
CS(=O)(=O)C(c1ncn[nH]1)C(O)C(=O)Nc1cnccn1 + water (O) = CS(=O)(=O)C(c1ncn[nH]1)C(O)C(=O)O + Nc1cnccn1	0.298	0.220	-3.7
CS(=O)(=O)C1(C#N)CCCCCC1 + methane (C) = hydrogen cyanide (C#N) + CC1(S(C)(=O)=O)CCCCCC1	0.216	0.216	-3.7
CS(=O)(=O)C1(C#N)CCCCCC1 + water (O) = CS(=O)(=O)C1(C(N)=O)CCCCCC1	-0.940	-0.419	7.1
CS(=O)(=O)C1(C#N)CCCCCC1 + chlorine (ClCl) = CS(=O)(=O)C1(C#N)CCCCCC1Cl + hydrogen chloride (Cl)	-1.159	-1.114	18.8
CS(=O)(=O)C1(C#N)CCCCCC1 + chlorine (ClCl) = CS(=O)(=O)C1(C#N)CCCCC(Cl)C1 + hydrogen chloride (Cl)	-1.302	-1.279	21.6
CS(=O)(=O)C1(C=Nc2nccn2CCCO)CCC1 = CS(=O)(=O)C1(C=Nc2nccn2CCC=O)CCC1 + hydrogen ([H][H])	0.937	0.482	-8.1
CS(=O)(=O)C1(C=Nc2nccn2CCCO)CCC1 + chlorine (ClCl) = CS(=O)(=O)C1(C=Nc2nccn2CCC(O)Cl)CCC1 + hydrogen chloride (Cl)	-1.343	-1.358	23.0
CS(=O)(=O)C1(C=Nc2nccn2CCCO)CCC1 = C=CCn1ccnc1N=CC1(S(C)(=O)=O)CCC1 + water (O)	0.569	0.016	-0.3
CS(=O)(=O)C1(C=Nc2nccn2CCCO)CCC1 + hydrogen ([H][H]) = CCCC(C=Nc1nccn1CCCO)S(C)(=O)=O	-1.208	-0.951	16.1